Electron affinities of radicals (computed, gas phase, 298.15 K, from a machine-learned potential, ±0.02 eV)

| radical | anion | electron affinity (eV) |
| --- | --- | --- |
| C=CC(OC(=O)[CH]Br)c1ccc(F)cc1 | C=CC(OC(=O)[CH-]Br)c1ccc(F)cc1 | 2.303 |
| CSc1cccc(C(=O)[N]CC(C)C)c1 | CSc1cccc(C(=O)[N-]CC(C)C)c1 | 3.019 |
| [CH2]S(=O)(=O)c1cccc(C(=O)NCCO)c1 | [CH2-]S(=O)(=O)c1cccc(C(=O)NCCO)c1 | 2.648 |
| CS(=O)(=O)c1cccc(C(=O)[N]CCO)c1 | CS(=O)(=O)c1cccc(C(=O)[N-]CCO)c1 | 3.655 |
| COC(=O)[CH]N=CCCO | COC(=O)[CH-]N=CCCO | 2.063 |
| COC(=O)CN=CCC[O] | COC(=O)CN=CCC[O-] | 2.196 |
| [C]#CCC1C(=O)NC(=O)C1Cl | [C-]#CCC1C(=O)NC(=O)C1Cl | 3.555 |
| C#CCC1C(=O)[N]C(=O)C1Cl | C#CCC1C(=O)[N-]C(=O)C1Cl | 4.558 |
| C#CCC1[C](Cl)C(=O)NC1=O | C#CCC1C(=O)NC(=O)[C-]1Cl | 2.384 |
| O=C([N]C[N+](=O)[O-])c1cccc(Cl)c1 | O=C([N-]C[N+](=O)[O-])c1cccc(Cl)c1 | 3.876 |
| C=CC(C[O])CC(C=C)OC | C=CC(C[O-])CC(C=C)OC | 2.140 |
| [O]N1C=CC=CC1 | [O-]N1C=CC=CC1 | 1.087 |
| [O]C(Nc1ccccc1)c1ccccc1 | [O-]C(Nc1ccccc1)c1ccccc1 | 2.765 |
| OC([N]c1ccccc1)c1ccccc1 | OC([N-]c1ccccc1)c1ccccc1 | 2.163 |
| [O]Cc1cccc(Cl)c1 | [O-]Cc1cccc(Cl)c1 | 2.369 |